Computed conformers (gas phase, atoms numbered as in the SMILES, hydrogens last, from a machine-learned potential, ±0.4 kJ/mol)

CO[C@H](O)c1cc(Sc2nnsn2)c(C)c2cc(S)c(C)cc12

| conformer | shape | ΔE (kJ/mol) |
| --- | --- | --- |
| 1 | C1-O2-C3-O4 -65°; O2-C3-O4-H28 -73°; O2-C3-C5-C6 7°; C6-C7-S8-C9 -110°; C7-S8-C9-N10 176° | 0.00 |
| 2 | C1-O2-C3-O4 -66°; O2-C3-O4-H28 -73°; O2-C3-C5-C6 7°; C6-C7-S8-C9 -110°; C7-S8-C9-N10 0° | 4.87 |
| 3 | C1-O2-C3-O4 70°; O2-C3-O4-H28 57°; O2-C3-C5-C6 117°; C6-C7-S8-C9 -68°; C7-S8-C9-N10 175° | 5.30 |
| 4 | C1-O2-C3-O4 70°; O2-C3-O4-H28 57°; O2-C3-C5-C6 117°; C6-C7-S8-C9 -112°; C7-S8-C9-N10 2° | 5.74 |
| 5 | C1-O2-C3-O4 -65°; O2-C3-O4-H28 -75°; O2-C3-C5-C6 9°; C6-C7-S8-C9 73°; C7-S8-C9-N10 8° | 6.11 |

Cc1cccc(C(=O)NCCO)c1

| conformer | shape | ΔE (kJ/mol) |
| --- | --- | --- |
| 1 | C5-C6-C7-O8 -155°; C6-C7-N9-C10 -176°; C7-N9-C10-C11 -69°; N9-C10-C11-O12 84°; C10-C11-O12-H25 -40°; hydrogen bond O12-H···O8 1.86 Å | 0.00 |
| 2 | C5-C6-C7-O8 154°; C6-C7-N9-C10 -174°; C7-N9-C10-C11 -68°; N9-C10-C11-O12 87°; C10-C11-O12-H25 -45°; hydrogen bond O12-H···O8 1.86 Å | 0.68 |
| 3 | C5-C6-C7-O8 -155°; C6-C7-N9-C10 173°; C7-N9-C10-C11 -81°; N9-C10-C11-O12 -63°; C10-C11-O12-H25 170° | 4.18 |
| 4 | C5-C6-C7-O8 159°; C6-C7-N9-C10 -174°; C7-N9-C10-C11 -84°; N9-C10-C11-O12 -61°; C10-C11-O12-H25 67° | 5.61 |
| 5 | C5-C6-C7-O8 20°; C6-C7-N9-C10 175°; C7-N9-C10-C11 83°; N9-C10-C11-O12 60°; C10-C11-O12-H25 -66° | 6.30 |

NC(=O)[C@]1(O)CC[C@H]1F

| conformer | shape | ΔE (kJ/mol) |
| --- | --- | --- |
| 1 | H10-N1-C2-O3 -178°; N1-C2-C4-O5 6°; C2-C4-O5-H12 102° | 0.00 |
| 2 | H10-N1-C2-O3 -180°; N1-C2-C4-O5 -3°; C2-C4-O5-H12 155° | 1.90 |
| 3 | H10-N1-C2-O3 8°; N1-C2-C4-O5 -7°; C2-C4-O5-H12 -87° | 14.30 |

NC(=O)[C@]1(O)CC[C@@H]1F

| conformer | shape | ΔE (kJ/mol) |
| --- | --- | --- |
| 1 | H10-N1-C2-O3 -154°; N1-C2-C4-O5 -157°; C2-C4-O5-H12 -20°; hydrogen bond O5-H···O3 2.01 Å | 0.00 |
| 2 | H10-N1-C2-O3 11°; N1-C2-C4-O5 -22°; C2-C4-O5-H12 -69° | 6.33 |
| 3 | H10-N1-C2-O3 -166°; N1-C2-C4-O5 -7°; C2-C4-O5-H12 93° | 12.46 |
| 4 | H10-N1-C2-O3 1°; N1-C2-C4-O5 -29°; C2-C4-O5-H12 -79° | 22.94 |

C=CO[C@H](/C=C\Br)CC#N

| conformer | shape | ΔE (kJ/mol) |
| --- | --- | --- |
| 1 | C1-C2-O3-C4 0°; C2-O3-C4-C5 -74°; O3-C4-C5-C6 145°; O3-C4-C8-C9 65° | 0.00 |
| 2 | C1-C2-O3-C4 0°; C2-O3-C4-C5 -76°; O3-C4-C5-C6 137°; O3-C4-C8-C9 -178° | 1.34 |
| 3 | C1-C2-O3-C4 2°; C2-O3-C4-C5 -160°; O3-C4-C5-C6 153°; O3-C4-C8-C9 64° | 4.19 |
| 4 | C1-C2-O3-C4 0°; C2-O3-C4-C5 -159°; O3-C4-C5-C6 133°; O3-C4-C8-C9 -174° | 6.78 |
| 5 | C1-C2-O3-C4 -153°; C2-O3-C4-C5 -164°; O3-C4-C5-C6 153°; O3-C4-C8-C9 62° | 9.55 |

CN(C)c1ccc(OS(C)(=O)=O)o1

| conformer | shape | ΔE (kJ/mol) |
| --- | --- | --- |
| 1 | C1-N2-C4-C5 136°; C6-C7-O8-S9 84°; C7-O8-S9-C10 71° | 0.00 |
| 2 | C1-N2-C4-C5 -135°; C6-C7-O8-S9 102°; C7-O8-S9-C10 88° | 0.87 |
| 3 | C1-N2-C4-C5 -6°; C6-C7-O8-S9 72°; C7-O8-S9-C10 65° | 1.02 |
| 4 | C1-N2-C4-C5 6°; C6-C7-O8-S9 -73°; C7-O8-S9-C10 -168° | 4.05 |